Reaction enthalpies from bond strengths (calculated, isolated molecules, 298.15 K, bond dissociation enthalpies in kcal/mol, from a machine-learned potential, ±0.6 kcal/mol):

N#Cc1cccc(C=CCF)c1 + water (O) -> OCF + C=Cc1cccc(C#N)c1: ΔH 6.7 kcal/mol
  broken: C-C in N#Cc1cccc(C=CCF)c1 102.2, O-H in water (O) 118.6
  formed: C-O in OCF 103.1, C-H in C=Cc1cccc(C#N)c1 111.0